Calculated conformers (isolated molecules, atoms numbered as in the SMILES, hydrogens last, ±0.1 kcal/mol)

CSCOC(=S)Cc1ccc(C)cc1:

conformer,shape,energy above the lowest (kcal/mol)
1,C1-S2-C3-O4 -70°; S2-C3-O4-C5 170°; C3-O4-C5-S6 5°; O4-C5-C7-C8 71°; C5-C7-C8-C9 82°,0.00
2,C1-S2-C3-O4 69°; S2-C3-O4-C5 -172°; C3-O4-C5-S6 -6°; O4-C5-C7-C8 -68°; C5-C7-C8-C9 98°,0.02
3,C1-S2-C3-O4 70°; S2-C3-O4-C5 -146°; C3-O4-C5-S6 -8°; O4-C5-C7-C8 -66°; C5-C7-C8-C9 -84°,0.16
4,C1-S2-C3-O4 -71°; S2-C3-O4-C5 -180°; C3-O4-C5-S6 -2°; O4-C5-C7-C8 -81°; C5-C7-C8-C9 82°,0.84
5,C1-S2-C3-O4 -71°; S2-C3-O4-C5 -177°; C3-O4-C5-S6 -2°; O4-C5-C7-C8 -77°; C5-C7-C8-C9 88°,0.85

CSCOC(=S)Cc1ccc(F)cc1:

conformer,shape,energy above the lowest (kcal/mol)
1,C1-S2-C3-O4 -65°; S2-C3-O4-C5 -77°; C3-O4-C5-S6 -11°; O4-C5-C7-C8 -66°; C5-C7-C8-C9 -71°,0.00
2,C1-S2-C3-O4 69°; S2-C3-O4-C5 -173°; C3-O4-C5-S6 -4°; O4-C5-C7-C8 -69°; C5-C7-C8-C9 95°,0.57
3,C1-S2-C3-O4 70°; S2-C3-O4-C5 -164°; C3-O4-C5-S6 -6°; O4-C5-C7-C8 -66°; C5-C7-C8-C9 -86°,0.59
4,C1-S2-C3-O4 -72°; S2-C3-O4-C5 -175°; C3-O4-C5-S6 -2°; O4-C5-C7-C8 -77°; C5-C7-C8-C9 -92°,1.26
5,C1-S2-C3-O4 -72°; S2-C3-O4-C5 -179°; C3-O4-C5-S6 -2°; O4-C5-C7-C8 -82°; C5-C7-C8-C9 -99°,1.27

CSCOC(=S)Cc1ccccc1:

conformer,shape,energy above the lowest (kcal/mol)
1,C1-S2-C3-O4 -64°; S2-C3-O4-C5 -77°; C3-O4-C5-S6 -11°; O4-C5-C7-C8 -65°; C5-C7-C8-C9 105°,0.00
2,C1-S2-C3-O4 70°; S2-C3-O4-C5 -172°; C3-O4-C5-S6 -5°; O4-C5-C7-C8 -72°; C5-C7-C8-C9 -82°,0.54
3,C1-S2-C3-O4 71°; S2-C3-O4-C5 179°; C3-O4-C5-S6 2°; O4-C5-C7-C8 80°; C5-C7-C8-C9 -82°,1.33
4,C1-S2-C3-O4 -72°; S2-C3-O4-C5 -180°; C3-O4-C5-S6 -2°; O4-C5-C7-C8 -77°; C5-C7-C8-C9 92°,1.35
5,C1-S2-C3-O4 72°; S2-C3-O4-C5 -178°; C3-O4-C5-S6 2°; O4-C5-C7-C8 84°; C5-C7-C8-C9 98°,1.38

C[Si](C)(C)CC(=S)OCB(O)O:

conformer,shape,energy above the lowest (kcal/mol)
1,C1-Si2-C5-C6 -44°; Si2-C5-C6-S7 -86°; C5-C6-O8-C9 -176°; C6-O8-C9-B10 176°; O8-C9-B10-O11 179°,0.00
2,C1-Si2-C5-C6 -65°; Si2-C5-C6-S7 -93°; C5-C6-O8-C9 -176°; C6-O8-C9-B10 60°; O8-C9-B10-O11 -152°,0.03
3,C1-Si2-C5-C6 75°; Si2-C5-C6-S7 -85°; C5-C6-O8-C9 -174°; C6-O8-C9-B10 -72°; O8-C9-B10-O11 -20°,0.28

C[Si](C)(C)CC(=S)OCC#N:

conformer,shape,energy above the lowest (kcal/mol)
1,C1-Si2-C5-C6 -171°; Si2-C5-C6-S7 -88°; C5-C6-O8-C9 -174°; C6-O8-C9-C10 77°,0.00
2,C1-Si2-C5-C6 43°; Si2-C5-C6-S7 85°; C5-C6-O8-C9 176°; C6-O8-C9-C10 -179°,0.29
3,C1-Si2-C5-C6 50°; Si2-C5-C6-S7 88°; C5-C6-O8-C9 176°; C6-O8-C9-C10 -178°,0.32
4,C1-Si2-C5-C6 -46°; Si2-C5-C6-S7 -85°; C5-C6-O8-C9 -177°; C6-O8-C9-C10 -78°,0.87

C[Si](C)(C)CC(=S)OCCC#N:

conformer,shape,energy above the lowest (kcal/mol)
1,C1-Si2-C5-C6 -158°; Si2-C5-C6-S7 102°; C5-C6-O8-C9 179°; C6-O8-C9-C10 -82°; O8-C9-C10-C11 -58°,0.00
2,C1-Si2-C5-C6 161°; Si2-C5-C6-S7 80°; C5-C6-O8-C9 179°; C6-O8-C9-C10 -86°; O8-C9-C10-C11 -63°,0.21
3,C1-Si2-C5-C6 -58°; Si2-C5-C6-S7 -90°; C5-C6-O8-C9 -176°; C6-O8-C9-C10 179°; O8-C9-C10-C11 -65°,0.35
4,C1-Si2-C5-C6 -50°; Si2-C5-C6-S7 -88°; C5-C6-O8-C9 -177°; C6-O8-C9-C10 -84°; O8-C9-C10-C11 -60°,0.64
5,C1-Si2-C5-C6 69°; Si2-C5-C6-S7 -90°; C5-C6-O8-C9 -178°; C6-O8-C9-C10 177°; O8-C9-C10-C11 63°,0.73